# Reaction thermochemistry (calculated, isolated molecules, 298.15 K, ±3 kJ/mol)

reaction: type | reaction enthalpy (kJ/mol) | Gibbs energy of reaction (kJ/mol)
- CCc1oc(Cl)cc1C=O + chlorine, ClCl ⇌ CCc1oc(Cl)c(Cl)c1C=O + hydrogen chloride, Cl: chlorination of the aromatic ring | -106.0 | -104.0
- CCc1oc(Cl)cc1C=O + water, O ⇌ CCc1oc(Cl)cc1C(O)O: hydration of the carbonyl group | -13.9 | 33.1
- CCc1oc(Cl)cc1C=O + chlorine, ClCl ⇌ O=Cc1cc(Cl)oc1CCCl + hydrogen chloride, Cl: chlorination of a saturated carbon | -118.0 | -113.9
- CCc1oc(Cl)cc1C=O + hydroxylamine, NO ⇌ CCc1oc(Cl)cc1C=NO + water, O: oxime formation | -55.7 | -50.1
- CCc1oc(Cl)cc1C=O + methanol, CO ⇌ CCc1oc(Cl)cc1C(O)OC: addition of methanol to the carbonyl group | -34.8 | 18.0
- CCc1oc(Cl)cc1C=O + nitric acid, O[N+](=O)[O-] ⇌ CCc1oc(Cl)c([N+](=O)[O-])c1C=O + water, O: nitration of the aromatic ring with nitric acid | -95.2 | -88.9
- CCc1oc(Cl)cc1C=O + methane, C ⇌ formaldehyde, C=O + CCc1oc(Cl)cc1C: exchange of groups with methane | 50.1 | 43.0
- CCc1oc(Cl)cc1C=O + methylamine, CN ⇌ CCc1oc(Cl)cc1C=NC + water, O: imine formation with methylamine | -24.4 | -19.1
- CC(=O)OCC=CC(=O)CN + hydrogen bromide, Br ⇌ CC(=O)OCCC(Br)C(=O)CN: addition of hydrogen bromide to the C=C bond | -64.1 | -16.0
- CC(=O)OCC=CC(=O)CN + methane, C ⇌ CC(=O)OCC=CC=O + ethylamine, CCN: exchange of groups with methane | 37.2 | 30.6
- CC(=O)OCC=CC(=O)CN + bromine, BrBr ⇌ CC(=O)OCC(Br)C(Br)C(=O)CN: addition of bromine to the C=C bond | -108.4 | -56.1
- CC(=O)OCC=CC(=O)CN + chlorine, ClCl ⇌ NCC(=O)C=CCOC(=O)CCl + hydrogen chloride, Cl: chlorination of a saturated carbon | -91.0 | -86.4
- CC(=O)OCC=CC(=O)CN + hydrogen cyanide, C#N ⇌ CC(=O)OCC=CC(O)(C#N)CN: addition of hydrogen cyanide to the carbonyl group | -48.5 | 4.4
- CC(=O)OCC=CC(=O)CN + water, O ⇌ CC(=O)OCC=CC(O)(O)CN: hydration of the carbonyl group | -26.6 | 27.8
- CC(=O)OCC=CC(=O)CN + water, O ⇌ CC(=O)OCCC(O)C(=O)CN: addition of water to the C=C bond | -49.1 | 3.1
- CC(=O)OCC=CC(=O)CN + hydrogen, [H][H] ⇌ CC(=O)OCCCC(=O)CN: hydrogenation of the C=C bond | -121.9 | -83.4
- CN(Cc1ccccc1)C(=O)CN + water, O ⇌ CNCc1ccccc1 + glycine, NCC(=O)O: hydrolysis of the C(=O)-N bond | 26.9 | 20.4
- CN(Cc1ccccc1)C(=O)CN + chlorine, ClCl ⇌ NCC(=O)N(CCl)Cc1ccccc1 + hydrogen chloride, Cl: chlorination of a saturated carbon | -129.5 | -124.8
- CN(Cc1ccccc1)C(=O)CN + nitric acid, O[N+](=O)[O-] ⇌ CN(Cc1ccccc1[N+](=O)[O-])C(=O)CN + water, O: nitration of the aromatic ring with nitric acid | -116.4 | -107.5
- CN(Cc1ccccc1)C(=O)CN + methane, C ⇌ ethylamine, CCN + CN(C=O)Cc1ccccc1: exchange of groups with methane | 27.3 | 20.3
- CN(Cc1ccccc1)C(=O)CN + chlorine, ClCl ⇌ CN(Cc1ccccc1)C(=O)C(N)Cl + hydrogen chloride, Cl: chlorination of a saturated carbon | -139.4 | -132.9
- CN(Cc1ccccc1)C(=O)CN + nitric acid, O[N+](=O)[O-] ⇌ CN(Cc1cccc([N+](=O)[O-])c1)C(=O)CN + water, O: nitration of the aromatic ring with nitric acid | -128.6 | -121.4
- CN(Cc1ccccc1)C(=O)CN + methane, C ⇌ CC(=O)N(C)Cc1ccccc1 + methylamine, CN: exchange of groups with methane | 19.4 | 11.6
- CN(Cc1ccccc1)C(=O)CN + chlorine, ClCl ⇌ CN(Cc1ccccc1Cl)C(=O)CN + hydrogen chloride, Cl: chlorination of the aromatic ring | -124.4 | -120.4
- O=S(=O)(NC1CCCC1)C1CCCCN1 + chlorine, ClCl ⇌ O=S(=O)(NC1CCC(Cl)C1)C1CCCCN1 + hydrogen chloride, Cl: chlorination of a saturated carbon | -135.0 | -128.9
- O=S(=O)(NC1CCCC1)C1CCCCN1 + chlorine, ClCl ⇌ O=S(=O)(NC1CCCC1)C1(Cl)CCCCN1 + hydrogen chloride, Cl: chlorination of a saturated carbon | -135.2 | -131.7
- CC1CCN(F)C(=O)C1 + chlorine, ClCl ⇌ CC1CC(=O)N(F)C(Cl)C1 + hydrogen chloride, Cl: chlorination of a saturated carbon | -127.9 | -125.0
- CC1CCN(F)C(=O)C1 + chlorine, ClCl ⇌ CC1CCN(F)C(=O)C1Cl + hydrogen chloride, Cl: chlorination of a saturated carbon | -108.7 | -105.9
- O=C(Nc1ccco1)NC1CC1 + chlorine, ClCl ⇌ O=C(Nc1ccco1)NC1(Cl)CC1 + hydrogen chloride, Cl: chlorination of a saturated carbon | -125.4 | -121.6
- O=C(Nc1ccco1)NC1CC1 + chlorine, ClCl ⇌ O=C(Nc1ccco1)NC1CC1Cl + hydrogen chloride, Cl: chlorination of a saturated carbon | -110.9 | -108.8
- O=C(Nc1ccco1)NC1CC1 + nitric acid, O[N+](=O)[O-] ⇌ O=C(Nc1occc1[N+](=O)[O-])NC1CC1 + water, O: nitration of the aromatic ring with nitric acid | -125.6 | -116.8
- O=C(Nc1ccco1)NC1CC1 + water, O ⇌ aminocyclopropane, NC1CC1 + O=C(O)Nc1ccco1: hydrolysis of the C(=O)-N bond | 17.4 | 11.2
- O=C(Nc1ccco1)NC1CC1 + water, O ⇌ 2-aminofuran, Nc1ccco1 + O=C(O)NC1CC1: hydrolysis of the C(=O)-N bond | 7.3 | -1.2
- O=C(Nc1ccco1)NC1CC1 + nitric acid, O[N+](=O)[O-] ⇌ O=C(Nc1ccc([N+](=O)[O-])o1)NC1CC1 + water, O: nitration of the aromatic ring with nitric acid | -115.3 | -108.4
- O=C(Nc1ccco1)NC1CC1 + chlorine, ClCl ⇌ O=C(Nc1cc(Cl)co1)NC1CC1 + hydrogen chloride, Cl: chlorination of the aromatic ring | -110.4 | -107.8
- O=C(Nc1ccco1)NC1CC1 + hydrogen, [H][H] ⇌ CCCNC(=O)Nc1ccco1: opening of the three-membered ring with hydrogen | -151.7 | -120.0
- CSCC(C)(C)SC + hydrogen peroxide, OO ⇌ CSC(C)(C)CS(C)=O + water, O: oxidation of the sulfur atom with hydrogen peroxide | -217.7 | -209.4
- CSCC(C)(C)SC + chlorine, ClCl ⇌ CSCC(C)(CCl)SC + hydrogen chloride, Cl: chlorination of a saturated carbon | -115.4 | -113.4
- CSCC(C)(C)SC + chlorine, ClCl ⇌ CSC(C)(C)CSCCl + hydrogen chloride, Cl: chlorination of a saturated carbon | -117.4 | -113.1
- CSCC(C)(C)SC + methane, C ⇌ CCSC + CSC(C)C: exchange of groups with methane | 19.7 | 6.3
- CSCC(C)(C)SC + hydrogen peroxide, OO ⇌ CSCC(C)(C)S(C)=O + water, O: oxidation of the sulfur atom with hydrogen peroxide | -219.4 | -213.4
- O=C(C=CCO)C1CO1 + hydroxylamine, NO ⇌ OCC=CC(=NO)C1CO1 + water, O: oxime formation | -42.0 | -35.1
- O=C(C=CCO)C1CO1 + chlorine, ClCl ⇌ O=C(C=CCO)C1(Cl)CO1 + hydrogen chloride, Cl: chlorination of a saturated carbon | -116.5 | -112.9
- O=C(C=CCO)C1CO1 + water, O ⇌ OCC=CC(O)(O)C1CO1: hydration of the carbonyl group | -20.5 | 29.0
- O=C(C=CCO)C1CO1 + 1,3-butadiene, C=CC=C ⇌ O=C(C1CO1)C1CC=CCC1CO: Diels-Alder reaction with 1,3-butadiene | -153.2 | -91.0
- O=C(C=CCO)C1CO1 + chlorine, ClCl ⇌ O=C(C=CC(O)Cl)C1CO1 + hydrogen chloride, Cl: chlorination of a saturated carbon | -135.1 | -127.4
- O=C(C=CCO)C1CO1 + water, O ⇌ O=C(CC(O)CO)C1CO1: addition of water to the C=C bond | -53.5 | -0.2
- O=C(C=CCO)C1CO1 + hydrogen bromide, Br ⇌ O=C(C(Br)CCO)C1CO1: addition of hydrogen bromide to the C=C bond | -51.9 | -6.5
- O=C(C=CCO)C1CO1 + hydrogen chloride, Cl ⇌ O=C(CC(Cl)CO)C1CO1: addition of hydrogen chloride to the C=C bond | -62.7 | -15.6